Conformers of ON[C@@]1(OC[C@@H]2CC[C@@H]3CCCC[C@H]3C2)CCCN1, computed (gas phase, atoms numbered as in the SMILES, hydrogens last, machine-learned potential, ±0.4 kJ/mol)

{"conformer": "1", "shape": "H20-O1-N2-C3 110°; O1-N2-C3-O4 -71°; N2-C3-O4-C5 -65°; C3-O4-C5-C6 157°; O4-C5-C6-C7 -66°", "delta_e_kj_per_mol": 0.00}
{"conformer": "2", "shape": "H20-O1-N2-C3 -124°; O1-N2-C3-O4 -53°; N2-C3-O4-C5 -54°; C3-O4-C5-C6 -160°; O4-C5-C6-C7 -178°", "delta_e_kj_per_mol": 7.20}
{"conformer": "3", "shape": "H20-O1-N2-C3 -130°; O1-N2-C3-O4 -55°; N2-C3-O4-C5 78°; C3-O4-C5-C6 149°; O4-C5-C6-C7 -66°", "delta_e_kj_per_mol": 10.05}
{"conformer": "4", "shape": "H20-O1-N2-C3 42°; O1-N2-C3-O4 -50°; N2-C3-O4-C5 -64°; C3-O4-C5-C6 173°; O4-C5-C6-C7 -66°; hydrogen bond O1-H···O4 2.20 Å", "delta_e_kj_per_mol": 10.68}
{"conformer": "5", "shape": "H20-O1-N2-C3 42°; O1-N2-C3-O4 -51°; N2-C3-O4-C5 -71°; C3-O4-C5-C6 166°; O4-C5-C6-C7 -58°; hydrogen bond O1-H···O4 2.15 Å", "delta_e_kj_per_mol": 10.92}